Heats of reaction (computed, isolated molecules, 298.15 K, ±0.6 kcal/mol)

{"reaction": "C#CCCOOC(C)=O + ClCl ⇌ C#CCCOOC(=O)CCl + Cl", "heat_of_reaction_kcal_per_mol": -22.0, "delta_g_kcal_per_mol": -20.9}
{"reaction": "NC(=S)Nc1ccco1 + ClCl ⇌ NC(=S)Nc1cc(Cl)co1 + Cl", "heat_of_reaction_kcal_per_mol": -26.1, "delta_g_kcal_per_mol": -25.5}
{"reaction": "CCCC(=O)CCO + [H][H] ⇌ CCCC(O)CCO", "heat_of_reaction_kcal_per_mol": -12.3, "delta_g_kcal_per_mol": -3.3}
{"reaction": "N#CC1CCCC(N)N1 + ClCl ⇌ N#CC1(Cl)CCCC(N)N1 + Cl", "heat_of_reaction_kcal_per_mol": -30.1, "delta_g_kcal_per_mol": -29.5}